**Conformers, calculated (isolated molecules, atoms numbered as in the SMILES, hydrogens last, ±0.4 kJ/mol)**

C[Si](C)(C)/C=N\OC(=O)CCN

| conformer | shape | ΔE (kJ/mol) |
| --- | --- | --- |
| 1 | C1-Si2-C5-N6 -178°; C5-N6-O7-C8 178°; N6-O7-C8-O9 179°; O7-C8-C10-C11 -178°; C8-C10-C11-N12 67° | 0.00 |
| 2 | C1-Si2-C5-N6 180°; C5-N6-O7-C8 -179°; N6-O7-C8-O9 179°; O7-C8-C10-C11 -179°; C8-C10-C11-N12 67° | 0.01 |
| 3 | C1-Si2-C5-N6 179°; C5-N6-O7-C8 -177°; N6-O7-C8-O9 180°; O7-C8-C10-C11 -178°; C8-C10-C11-N12 66° | 2.67 |
| 4 | C1-Si2-C5-N6 180°; C5-N6-O7-C8 176°; N6-O7-C8-O9 -2°; O7-C8-C10-C11 175°; C8-C10-C11-N12 -66° | 3.50 |
| 5 | C1-Si2-C5-N6 61°; C5-N6-O7-C8 -178°; N6-O7-C8-O9 180°; O7-C8-C10-C11 -179°; C8-C10-C11-N12 -177° | 6.93 |

C[Si](C)(C)/C=N/OC(=O)Cc1ccc(F)cc1

| conformer | shape | ΔE (kJ/mol) |
| --- | --- | --- |
| 1 | C1-Si2-C5-N6 119°; C5-N6-O7-C8 -175°; N6-O7-C8-O9 -179°; O7-C8-C10-C11 74°; C8-C10-C11-C12 49° | 0.00 |
| 2 | C1-Si2-C5-N6 -132°; C5-N6-O7-C8 167°; N6-O7-C8-O9 178°; O7-C8-C10-C11 -68°; C8-C10-C11-C12 -43° | 0.36 |
| 3 | C1-Si2-C5-N6 139°; C5-N6-O7-C8 -164°; N6-O7-C8-O9 -177°; O7-C8-C10-C11 65°; C8-C10-C11-C12 -142° | 0.42 |
| 4 | C1-Si2-C5-N6 -121°; C5-N6-O7-C8 -179°; N6-O7-C8-O9 -2°; O7-C8-C10-C11 -91°; C8-C10-C11-C12 113° | 2.95 |

C[Si](C)(C)/C=N\OC(=O)Cc1ccc(F)cc1

| conformer | shape | ΔE (kJ/mol) |
| --- | --- | --- |
| 1 | C1-Si2-C5-N6 -64°; C5-N6-O7-C8 166°; N6-O7-C8-O9 -4°; O7-C8-C10-C11 59°; C8-C10-C11-C12 -117° | 0.00 |
| 2 | C1-Si2-C5-N6 -61°; C5-N6-O7-C8 172°; N6-O7-C8-O9 177°; O7-C8-C10-C11 -77°; C8-C10-C11-C12 119° | 1.14 |
| 3 | C1-Si2-C5-N6 63°; C5-N6-O7-C8 169°; N6-O7-C8-O9 176°; O7-C8-C10-C11 -76°; C8-C10-C11-C12 120° | 1.14 |
| 4 | C1-Si2-C5-N6 -180°; C5-N6-O7-C8 176°; N6-O7-C8-O9 179°; O7-C8-C10-C11 -80°; C8-C10-C11-C12 118° | 1.36 |